Conformers (calculated, gas phase, atoms numbered as in the SMILES, hydrogens last, ±0.1 kcal/mol)

C1CNCCNC1:

{"conformer": "1", "shape": "differs in other angles", "relative_energy_kcal_per_mol": 0.00}
{"conformer": "2", "shape": "differs in other angles", "relative_energy_kcal_per_mol": 0.82}
{"conformer": "3", "shape": "differs in other angles", "relative_energy_kcal_per_mol": 1.23}

19
C1CNCCNC1 conformer 1, 0.00 kcal/mol
C 0.10 0.08 -1.65
C 0.51 1.18 -0.68
N 1.28 0.64 0.43
C 0.52 0.31 1.62
C -0.71 -0.57 1.32
N -0.58 -1.51 0.22
C -0.89 -0.93 -1.08
H -0.33 0.52 -2.55
H 1.02 -0.44 -1.95
H -0.38 1.73 -0.34
H 1.14 1.90 -1.22
H 2.03 1.27 0.68
H 0.15 1.21 2.15
H 1.19 -0.21 2.30
H -1.57 0.06 1.09
H -0.96 -1.11 2.23
H 0.35 -1.91 0.21
H -1.87 -0.47 -0.99
H -1.00 -1.75 -1.80

19
C1CNCCNC1 conformer 2, 0.82 kcal/mol
C -0.19 1.38 0.57
C 0.79 1.28 -0.60
N 1.50 0.02 -0.63
C 0.66 -1.16 -0.80
C -0.01 -1.57 0.51
N -1.30 -0.93 0.74
C -1.42 0.49 0.38
H 0.32 1.15 1.50
H -0.53 2.41 0.62
H 0.23 1.47 -1.52
H 1.54 2.07 -0.51
H 2.18 0.04 -1.38
H 1.31 -1.98 -1.11
H -0.11 -1.04 -1.58
H 0.72 -1.37 1.30
H -0.19 -2.65 0.49
H -1.55 -1.05 1.71
H -1.73 0.56 -0.66
H -2.25 0.88 0.97

19
C1CNCCNC1 conformer 3, 1.23 kcal/mol
C -0.98 0.25 -1.08
C -1.51 -0.10 0.31
N -0.78 -1.11 1.07
C 0.67 -1.17 0.89
C 1.35 0.19 0.83
N 1.43 0.82 -0.48
C 0.17 1.26 -1.05
H -0.68 -0.65 -1.62
H -1.80 0.70 -1.66
H -1.54 0.83 0.89
H -2.54 -0.45 0.24
H -1.17 -2.02 0.89
H 1.08 -1.74 1.73
H 0.96 -1.71 -0.03
H 0.86 0.88 1.52
H 2.38 0.07 1.19
H 1.88 0.17 -1.12
H -0.16 2.13 -0.46
H 0.38 1.62 -2.05

O=C1C[C@H](C(F)(F)F)CCN1c1ccccc1:

{"conformer": "1", "shape": "C3-C4-C5-F6 177°; C10-N11-C12-C13 -143°", "relative_energy_kcal_per_mol": 0.00}
{"conformer": "2", "shape": "C3-C4-C5-F6 58°; C10-N11-C12-C13 112°", "relative_energy_kcal_per_mol": 0.30}
{"conformer": "3", "shape": "C3-C4-C5-F6 61°; C10-N11-C12-C13 39°", "relative_energy_kcal_per_mol": 1.85}
{"conformer": "4", "shape": "C3-C4-C5-F6 61°; C10-N11-C12-C13 -44°", "relative_energy_kcal_per_mol": 2.51}

FC(F)[C@H](CCc1ncon1)C1CCCCC1:

{"conformer": "1", "shape": "F1-C2-C4-C5 42°; C2-C4-C5-C6 62°; C4-C5-C6-C7 168°; C5-C6-C7-N8 -60°; C2-C4-C12-C13 69°; C4 on C12 equatorial", "relative_energy_kcal_per_mol": 0.00}
{"conformer": "2", "shape": "F1-C2-C4-C5 170°; C2-C4-C5-C6 51°; C4-C5-C6-C7 58°; C5-C6-C7-N8 -79°; C2-C4-C12-C13 -82°; C4 on C12 equatorial", "relative_energy_kcal_per_mol": 0.58}
{"conformer": "3", "shape": "F1-C2-C4-C5 172°; C2-C4-C5-C6 54°; C4-C5-C6-C7 171°; C5-C6-C7-N8 -63°; C2-C4-C12-C13 -80°; C4 on C12 equatorial", "relative_energy_kcal_per_mol": 1.42}
{"conformer": "4", "shape": "F1-C2-C4-C5 72°; C2-C4-C5-C6 -42°; C4-C5-C6-C7 -166°; C5-C6-C7-N8 64°; C2-C4-C12-C13 -47°; C4 on C12 equatorial", "relative_energy_kcal_per_mol": 2.08}
{"conformer": "5", "shape": "F1-C2-C4-C5 73°; C2-C4-C5-C6 -91°; C4-C5-C6-C7 65°; C5-C6-C7-N8 -111°; C2-C4-C12-C13 -168°; C4 on C12 equatorial", "relative_energy_kcal_per_mol": 2.17}